Calculated conformers (gas phase, atoms numbered as in the SMILES, hydrogens last, machine-learned potential, ±0.4 kJ/mol)

NS(=O)(=O)[C@@H]1CS[C@@H]2C[C@@H](Sc3cnc4c(c3)CC4)CC[C@@H]12:

conformer,shape,energy above the lowest (kJ/mol)
1,H23-N1-S2-O3 129°; N1-S2-C5-C6 -53°; C9-C10-S11-C12 -58°; C10-S11-C12-C13 109°; S7 on C8 equatorial; S11 on C10 axial; C5 on C22 equatorial,0.00
2,H23-N1-S2-O3 -131°; N1-S2-C5-C6 -54°; C9-C10-S11-C12 -175°; C10-S11-C12-C13 76°; S7 on C8 equatorial; S11 on C10 axial; C5 on C22 equatorial,0.45
3,H23-N1-S2-O3 129°; N1-S2-C5-C6 66°; C9-C10-S11-C12 -59°; C10-S11-C12-C13 -76°; S7 on C8 equatorial; S11 on C10 axial; C5 on C22 equatorial,1.35
4,H23-N1-S2-O3 -5°; N1-S2-C5-C6 -165°; C9-C10-S11-C12 -176°; C10-S11-C12-C13 -108°; S7 on C8 equatorial; S11 on C10 axial; C5 on C22 equatorial,3.42
5,H23-N1-S2-O3 -131°; N1-S2-C5-C6 -165°; C9-C10-S11-C12 -177°; C10-S11-C12-C13 74°; S7 on C8 equatorial; S11 on C10 axial; C5 on C22 equatorial,4.68

NS(=O)(=O)[C@@H]1CS[C@@H]2C[C@@H](Sc3cnc4c(c3)CC4)CC[C@H]12:

conformer,shape,energy above the lowest (kJ/mol)
1,H23-N1-S2-O3 8°; N1-S2-C5-C6 -68°; C9-C10-S11-C12 -60°; C10-S11-C12-C13 116°; S7 on C8 axial; S11 on C10 equatorial; C5 on C22 equatorial,0.00
2,H23-N1-S2-O3 127°; N1-S2-C5-C6 51°; C9-C10-S11-C12 64°; C10-S11-C12-C13 -92°; S7 on C8 axial; S11 on C10 equatorial; C5 on C22 equatorial,4.47
3,H23-N1-S2-O3 133°; N1-S2-C5-C6 -61°; C9-C10-S11-C12 -63°; C10-S11-C12-C13 104°; S7 on C8 equatorial; S11 on C10 axial; C5 on C22 axial,17.57
4,H23-N1-S2-O3 134°; N1-S2-C5-C6 -69°; C9-C10-S11-C12 -172°; C10-S11-C12-C13 73°,24.35

NS(=O)(=O)[C@@H]1CS[C@@H]2C[C@H](Sc3cnc4c(c3)CC4)CC[C@@H]12:

conformer,shape,energy above the lowest (kJ/mol)
1,H23-N1-S2-O3 -5°; N1-S2-C5-C6 -53°; C9-C10-S11-C12 64°; C10-S11-C12-C13 80°; S7 on C8 equatorial; S11 on C10 equatorial; C5 on C22 equatorial,0.00
2,H23-N1-S2-O3 -4°; N1-S2-C5-C6 -54°; C9-C10-S11-C12 62°; C10-S11-C12-C13 -107°; S7 on C8 equatorial; S11 on C10 equatorial; C5 on C22 equatorial,0.59
3,H23-N1-S2-O3 -4°; N1-S2-C5-C6 -54°; C9-C10-S11-C12 172°; C10-S11-C12-C13 107°; S7 on C8 equatorial; S11 on C10 equatorial; C5 on C22 equatorial,1.00
4,H23-N1-S2-O3 -130°; N1-S2-C5-C6 65°; C9-C10-S11-C12 61°; C10-S11-C12-C13 -109°; S7 on C8 equatorial; S11 on C10 equatorial; C5 on C22 equatorial,1.79

CC(C)(C)[C@@H]1CO[C@@H](O)C1:

conformer,shape,energy above the lowest (kJ/mol)
1,C1-C2-C5-C6 -58°; O7-C8-O9-H24 -56°,0.00
2,C1-C2-C5-C6 -57°; O7-C8-O9-H24 -64°,13.35

CC(C)(C)[C@@H]1CO[C@H](O)C1:

conformer,shape,energy above the lowest (kJ/mol)
1,C1-C2-C5-C6 63°; O7-C8-O9-H24 57°,0.00
2,C1-C2-C5-C6 -176°; O7-C8-O9-H24 -55°,11.61

CN(C/C=N/O)c1nnc(S[Si](C)(C)C)c(C#Cc2nnno2)n1:

conformer,shape,energy above the lowest (kJ/mol)
1,C1-N2-C3-C4 78°; N2-C3-C4-N5 -114°; C4-N5-O6-H31 179°; C1-N2-C7-N8 -166°; N9-C10-S11-Si12 -1°,0.00
2,C1-N2-C3-C4 82°; N2-C3-C4-N5 -113°; C4-N5-O6-H31 179°; C1-N2-C7-N8 -173°; N9-C10-S11-Si12 3°,0.01
3,C1-N2-C3-C4 78°; N2-C3-C4-N5 -113°; C4-N5-O6-H31 179°; C1-N2-C7-N8 -167°; N9-C10-S11-Si12 -2°,1.15
4,C1-N2-C3-C4 -78°; N2-C3-C4-N5 114°; C4-N5-O6-H31 -179°; C1-N2-C7-N8 -6°; N9-C10-S11-Si12 -1°,1.30
5,C1-N2-C3-C4 -78°; N2-C3-C4-N5 114°; C4-N5-O6-H31 -179°; C1-N2-C7-N8 -7°; N9-C10-S11-Si12 83°,6.93